Computed vibrations (gas phase, harmonic):

CN(C)[C@H]1CCC(=O)[C@H](Cl)C1, C8H14ClNO

Vibrational wavenumbers, cm⁻¹: 61, 66, 89, 157, 224, 228, 236, 277, 310, 349, 380, 420, 444, 477, 512, 552, 620, 709, 732, 817, 826, 888, 926, 957, 985, 1030, 1053, 1069, 1094, 1106, 1121, 1133, 1147, 1181, 1217, 1234, 1262, 1272, 1306, 1336, 1345, 1352, 1376, 1379, 1387, 1443, 1467, 1477, 1490, 1501, 1504, 1517, 1518, 1536, 1791, 2918, 2943, 2949, 3048, 3054, 3062, 3087, 3092, 3094, 3110, 3124, 3126, 3137, 3140
Zero-point energy: 567 kJ/mol
Entropy at 298.15 K (vibrations below 60 cm^-1 counted as 60): 436.3 J/(mol K)
Rotational constants (GHz): 1.500, 0.695, 0.536

CN(C)[C@H]1CCC(=O)[C@H](S)C1, C8H15NOS

Vibrational wavenumbers, cm⁻¹: 62, 71, 95, 157, 180, 226, 231, 251, 258, 260, 315, 349, 410, 425, 462, 506, 527, 563, 705, 707, 776, 826, 868, 896, 927, 978, 983, 1044, 1069, 1073, 1097, 1118, 1136, 1153, 1176, 1195, 1220, 1252, 1276, 1281, 1306, 1316, 1338, 1362, 1365, 1390, 1424, 1446, 1473, 1475, 1488, 1491, 1503, 1507, 1515, 1525, 1767, 2702, 2950, 2960, 3023, 3035, 3042, 3049, 3074, 3081, 3090, 3099, 3108, 3122, 3123, 3130
Zero-point energy: 588 kJ/mol
Entropy at 298.15 K (vibrations below 60 cm^-1 counted as 60): 449.4 J/(mol K)
Rotational constants (GHz): 1.535, 0.623, 0.539

CN(C)[C@H]1CCC(=O)[C@H]([N+](=O)[O-])C1, C8H14N2O3

Vibrational wavenumbers, cm⁻¹: 41, 64, 74, 87, 156, 181, 215, 234, 240, 288, 345, 376, 404, 442, 473, 485, 506, 536, 609, 678, 708, 752, 797, 831, 887, 897, 948, 972, 1016, 1036, 1060, 1068, 1105, 1117, 1127, 1141, 1149, 1185, 1231, 1236, 1269, 1288, 1306, 1336, 1346, 1361, 1378, 1382, 1388, 1409, 1444, 1466, 1478, 1492, 1501, 1506, 1518, 1520, 1537, 1618, 1793, 2927, 2948, 2953, 3048, 3058, 3082, 3095, 3097, 3113, 3115, 3127, 3130, 3139, 3142
Zero-point energy: 598 kJ/mol
Entropy at 298.15 K (vibrations below 60 cm^-1 counted as 60): 465.4 J/(mol K)
Rotational constants (GHz): 1.315, 0.589, 0.484

CN(C)[C@H]1CCC(=O)[C@@H]([N+](=O)[O-])C1, C8H14N2O3

Vibrational wavenumbers, cm⁻¹: 42, 63, 79, 108, 131, 177, 201, 252, 255, 280, 300, 306, 352, 413, 430, 483, 510, 517, 573, 658, 715, 760, 786, 849, 888, 902, 926, 993, 1001, 1068, 1072, 1078, 1106, 1120, 1127, 1144, 1167, 1193, 1212, 1263, 1273, 1284, 1318, 1329, 1346, 1355, 1365, 1383, 1404, 1422, 1448, 1476, 1479, 1491, 1498, 1504, 1511, 1517, 1527, 1622, 1797, 2955, 2966, 3007, 3032, 3051, 3062, 3076, 3087, 3092, 3110, 3119, 3123, 3127, 3135
Zero-point energy: 597 kJ/mol
Entropy at 298.15 K (vibrations below 60 cm^-1 counted as 60): 470.1 J/(mol K)
Rotational constants (GHz): 1.300, 0.529, 0.438

CN(C)C1CCC(=O)CC1, C8H15NO

Vibrational wavenumbers, cm⁻¹: 62, 72, 164, 173, 225, 253, 256, 298, 347, 410, 419, 438, 478, 516, 547, 692, 763, 774, 842, 894, 921, 968, 990, 1028, 1069, 1077, 1086, 1117, 1125, 1137, 1182, 1192, 1207, 1262, 1274, 1278, 1316, 1320, 1353, 1361, 1364, 1384, 1419, 1446, 1472, 1474, 1482, 1491, 1495, 1504, 1510, 1515, 1526, 1776, 2951, 2959, 3002, 3024, 3029, 3037, 3043, 3072, 3081, 3089, 3101, 3117, 3119, 3121, 3132
Zero-point energy: 590 kJ/mol
Entropy at 298.15 K (vibrations below 60 cm^-1 counted as 60): 413.0 J/(mol K)
Rotational constants (GHz): 2.866, 0.772, 0.716

COC(=O)[C@H]1C[C@@H](C(N)=O)CCC1=O, C9H13NO4

Vibrational wavenumbers, cm⁻¹: 54, 62, 74, 105, 112, 143, 166, 188, 216, 264, 292, 350, 354, 386, 416, 416, 490, 504, 526, 554, 609, 651, 721, 735, 763, 771, 830, 872, 909, 926, 978, 1008, 1026, 1070, 1085, 1111, 1120, 1160, 1186, 1192, 1222, 1236, 1258, 1277, 1293, 1307, 1334, 1343, 1353, 1384, 1387, 1437, 1475, 1479, 1483, 1497, 1497, 1506, 1636, 1757, 1771, 1789, 3034, 3043, 3053, 3068, 3072, 3073, 3100, 3101, 3134, 3155, 3185, 3592, 3721
Zero-point energy: 583 kJ/mol
Entropy at 298.15 K (vibrations below 60 cm^-1 counted as 60): 486.0 J/(mol K)
Rotational constants (GHz): 0.844, 0.768, 0.545